Proton affinities, calculated (isolated molecules, 298.15 K, ±2 kJ/mol):

CC(C)c1ccc(CO)nn1:

ion formed: atom; proton affinity (kJ/mol)
CC(C)c1ccc(CO)[nH+]n1: N; 961.1
CC(C)c1ccc(CO)n[nH+]1: N; 953.8

NC(=O)c1cscc1Br:

NC(=[OH+])c1cscc1Br: O; 889.1

COc1ccccc1N:

COc1ccccc1[NH3+]: N; 907.1

COCC(=O)ON=CP(C)C:

COCC(=O)ON=C[PH+](C)C: P; 914.6
COCC(=O)O[NH+]=CP(C)C: N; 894.9
COCC(=[OH+])ON=CP(C)C: O; 883.7
C[OH+]CC(=O)ON=CP(C)C: O; 851.9

CCC(=O)Nc1cccc(Cl)c1:

CCC(=[OH+])Nc1cccc(Cl)c1: O; 880.0

Brc1cncnn1:

Brc1cnc[nH+]n1: N; 853.4
Brc1cncn[nH+]1: N; 844.9
Brc1c[nH+]cnn1: N; 809.7

FC1(S)COCO1:

FC1([SH2+])COCO1: S; 759.0
FC1(S)C[OH+]CO1: O; 749.3
FC1(S)COC[OH+]1: O; 743.5

COCc1cccs1 (2-methoxymethylthiophene):

C[OH+]Cc1cccs1: O; 822.7

CC(C)CNC(=O)OCC(C)(C)C:

CC(C)CNC(=[OH+])OCC(C)(C)C: O; 892.3
CC(C)CNC(=O)[OH+]CC(C)(C)C: O; 787.5

CN(CC=O)C(=O)CC=O:

CN(CC=O)C(=[OH+])CC=O: O; 915.2

N#Cc1ccc(COC=CB(O)O)cc1:

N#Cc1ccc(C[OH+]C=CB(O)O)cc1: O; 821.3
[NH+]#Cc1ccc(COC=CB(O)O)cc1: N; 815.6
N#Cc1ccc(COC=CB(O)[OH2+])cc1: O; 784.4